**Computed isomers (gas phase, 298.15 K, ±0.3 kcal/mol)**

C11H13F3N4O3S

isomer,relative enthalpy (kcal/mol)
NS(=O)(=O)[C@@]1(/C=C/c2ccn[nH]2)CC[C@@]1(/C=N\O)C(F)(F)F,5.0
NS(=O)(=O)[C@@]1(/C=C/c2ccn[nH]2)CC[C@@]1(/C=N/O)C(F)(F)F,1.5
NS(=O)(=O)[C@@]1(/C=C/c2ccn[nH]2)CC[C@]1(/C=N\O)C(F)(F)F,1.1
NS(=O)(=O)[C@@]1(/C=C\c2ccn[nH]2)CC[C@@]1(/C=N/O)C(F)(F)F,0.0

C12H16F3N3O2S

isomer,relative enthalpy (kcal/mol)
CO[C@@]1([C@@H](F)C(=O)N(c2nccs2)C(F)F)NCC[C@@H]1C,4.2
CO[C@@]1([C@@H](F)C(=O)N(c2nccs2)C(F)F)NCC[C@H]1C,1.9
CO[C@@]1([C@H](F)C(=O)N(c2nccs2)C(F)F)NCC[C@H]1C,1.5
CO[C@@]1([C@H](F)C(=O)N(c2nccs2)C(F)F)NCC[C@@H]1C,0.0